Conformers of C=CC[C@H](CP(C)C)N=O (calculated, gas phase, atoms numbered as in the SMILES, hydrogens last, ±0.1 kcal/mol)

conformer,shape,relative energy (kcal/mol)
1,C1-C2-C3-C4 -117°; C2-C3-C4-C5 53°; C3-C4-C5-P6 64°; C4-C5-P6-C7 179°; C3-C4-N9-O10 -129°,0.00
2,C1-C2-C3-C4 -116°; C2-C3-C4-C5 -174°; C3-C4-C5-P6 71°; C4-C5-P6-C7 179°; C3-C4-N9-O10 -124°,0.00
3,C1-C2-C3-C4 -118°; C2-C3-C4-C5 -175°; C3-C4-C5-P6 175°; C4-C5-P6-C7 -77°; C3-C4-N9-O10 -108°,0.92
4,C1-C2-C3-C4 -108°; C2-C3-C4-C5 -56°; C3-C4-C5-P6 -50°; C4-C5-P6-C7 -86°; C3-C4-N9-O10 -116°,0.94
5,C1-C2-C3-C4 115°; C2-C3-C4-C5 -70°; C3-C4-C5-P6 155°; C4-C5-P6-C7 42°; C3-C4-N9-O10 -101°,0.99